**Calculated reaction enthalpies from bond strengths (gas phase, 298.15 K, bond dissociation enthalpies in kJ/mol, machine-learned potential, ±2 kJ/mol)**

COC(=O)C(C)C=O + N (ammonia) -> COC(=O)C(N)C=O + C (methane): ΔH 22.2 kJ/mol
  broken: C-C in COC(=O)C(C)C=O 337.0, N-H in N (ammonia) 448.6
  formed: C-N in COC(=O)C(N)C=O 325.4, C-H in C (methane) 438.0